Deprotonation enthalpies, computed (gas phase, 298.15 K, ±0.5 kcal/mol):

**OC(=COc1ccccc1)CC(F)F**

| ion formed | atom | deprotonation enthalpy (kcal/mol) |
| --- | --- | --- |
| [O-]C(=COc1ccccc1)CC(F)F | O | 341.7 |

**CC(=O)CC=CCF**

| ion formed | atom | deprotonation enthalpy (kcal/mol) |
| --- | --- | --- |
| CC(=O)[CH-]C=CCF | C | 345.7 |
| [CH2-]C(=O)CC=CCF | C | 361.7 |